Reaction thermochemistry (calculated, gas phase, 298.15 K, ±0.6 kcal/mol)

{"reaction": "OCC1CN(F)CCO1 → C=C1CN(F)CCO1 + water (O)", "delta_h_kcal_per_mol": 9.0, "delta_g_kcal_per_mol": -2.3}
{"reaction": "OCC1CN(F)CCO1 + chlorine (ClCl) → OCC1OCCN(F)C1Cl + hydrogen chloride (Cl)", "delta_h_kcal_per_mol": -27.2, "delta_g_kcal_per_mol": -26.4}
{"reaction": "OCC1CN(F)CCO1 + chlorine (ClCl) → OCC1CN(F)CC(Cl)O1 + hydrogen chloride (Cl)", "delta_h_kcal_per_mol": -29.4, "delta_g_kcal_per_mol": -28.8}
{"reaction": "OCC1CN(F)CCO1 → O=CC1CN(F)CCO1 + hydrogen ([H][H])", "delta_h_kcal_per_mol": 21.0, "delta_g_kcal_per_mol": 11.7}
{"reaction": "OCC1CN(F)CCO1 + methane (C) → CC1CN(F)CCO1 + methanol (CO)", "delta_h_kcal_per_mol": 5.7, "delta_g_kcal_per_mol": 3.6}
{"reaction": "CC1CCN(F)C(=O)C1 + chlorine (ClCl) → CC1CC(=O)N(F)C(Cl)C1 + hydrogen chloride (Cl)", "delta_h_kcal_per_mol": -30.6, "delta_g_kcal_per_mol": -29.9}
{"reaction": "CC1CCN(F)C(=O)C1 + chlorine (ClCl) → CC1CCN(F)C(=O)C1Cl + hydrogen chloride (Cl)", "delta_h_kcal_per_mol": -26.0, "delta_g_kcal_per_mol": -25.3}
{"reaction": "CSCC(C)(C)SC + hydrogen peroxide (OO) → CSCC(C)(C)S(C)=O + water (O)", "delta_h_kcal_per_mol": -52.4, "delta_g_kcal_per_mol": -51.0}
{"reaction": "CSCC(C)(C)SC + hydrogen peroxide (OO) → CSC(C)(C)CS(C)=O + water (O)", "delta_h_kcal_per_mol": -52.0, "delta_g_kcal_per_mol": -50.0}
{"reaction": "CSCC(C)(C)SC + chlorine (ClCl) → CSC(C)(C)CSCCl + hydrogen chloride (Cl)", "delta_h_kcal_per_mol": -28.1, "delta_g_kcal_per_mol": -27.0}
{"reaction": "CSCC(C)(C)SC + methane (C) → CCSC + CSC(C)C", "delta_h_kcal_per_mol": 4.7, "delta_g_kcal_per_mol": 1.5}
{"reaction": "CSCC(C)(C)SC + chlorine (ClCl) → CSCC(C)(CCl)SC + hydrogen chloride (Cl)", "delta_h_kcal_per_mol": -27.6, "delta_g_kcal_per_mol": -27.1}
{"reaction": "O=C(C=CCO)C1CO1 + hydrogen bromide (Br) → O=C(CC(Br)CO)C1CO1", "delta_h_kcal_per_mol": -17.6, "delta_g_kcal_per_mol": -6.2}
{"reaction": "O=C(C=CCO)C1CO1 + hydrogen bromide (Br) → O=C(C(Br)CCO)C1CO1", "delta_h_kcal_per_mol": -12.4, "delta_g_kcal_per_mol": -1.5}
{"reaction": "O=C(C=CCO)C1CO1 + water (O) → O=C(C(O)CCO)C1CO1", "delta_h_kcal_per_mol": -9.2, "delta_g_kcal_per_mol": 3.5}
{"reaction": "O=C(C=CCO)C1CO1 + hydrogen chloride (Cl) → O=C(CC(Cl)CO)C1CO1", "delta_h_kcal_per_mol": -15.0, "delta_g_kcal_per_mol": -3.7}
{"reaction": "O=C(C=CCO)C1CO1 + methanol (CO) → COC(O)(C=CCO)C1CO1", "delta_h_kcal_per_mol": -8.7, "delta_g_kcal_per_mol": 4.7}
{"reaction": "O=C(C=CCO)C1CO1 + bromine (BrBr) → O=C(C1CO1)C(Br)C(Br)CO", "delta_h_kcal_per_mol": -23.0, "delta_g_kcal_per_mol": -10.9}
{"reaction": "O=C(C=CCO)C1CO1 + water (O) → O=C(C=CCO)C(O)CO", "delta_h_kcal_per_mol": -24.1, "delta_g_kcal_per_mol": -13.3}
{"reaction": "O=C(C=CCO)C1CO1 + hydrogen ([H][H]) → OCC=CC(O)C1CO1", "delta_h_kcal_per_mol": -14.5, "delta_g_kcal_per_mol": -5.4}
{"reaction": "O=C(O)c1nc(O)co1 → Oc1cocn1 + carbon dioxide (O=C=O)", "delta_h_kcal_per_mol": -9.3, "delta_g_kcal_per_mol": -20.0}
{"reaction": "O=C(O)c1nc(O)co1 + nitric acid (O[N+](=O)[O-]) → O=C(O)c1nc(O)c([N+](=O)[O-])o1 + water (O)", "delta_h_kcal_per_mol": -24.0, "delta_g_kcal_per_mol": -22.2}
{"reaction": "O=C(O)c1nc(O)co1 + methylamine (CN) → CNC(=O)c1nc(O)co1 + water (O)", "delta_h_kcal_per_mol": -11.3, "delta_g_kcal_per_mol": -11.1}
{"reaction": "O=C(O)c1nc(O)co1 + chlorine (ClCl) → O=C(O)c1nc(O)c(Cl)o1 + hydrogen chloride (Cl)", "delta_h_kcal_per_mol": -23.9, "delta_g_kcal_per_mol": -23.7}
{"reaction": "O=C(O)c1nc(O)co1 + methanol (CO) → COC(=O)c1nc(O)co1 + water (O)", "delta_h_kcal_per_mol": -5.2, "delta_g_kcal_per_mol": -4.3}
{"reaction": "O=C(O)c1nc(O)co1 + methane (C) → Cc1nc(O)co1 + formic acid (O=CO)", "delta_h_kcal_per_mol": 0.4, "delta_g_kcal_per_mol": -2.1}
{"reaction": "CCCC(=O)CN + water (O) → CCCC(O)(O)CN", "delta_h_kcal_per_mol": -8.1, "delta_g_kcal_per_mol": 4.4}
{"reaction": "CCCC(=O)CN + hydroxylamine (NO) → CCCC(CN)=NO + water (O)", "delta_h_kcal_per_mol": -9.6, "delta_g_kcal_per_mol": -7.8}
{"reaction": "CCCC(=O)CN + chlorine (ClCl) → NCC(=O)CCCCl + hydrogen chloride (Cl)", "delta_h_kcal_per_mol": -29.7, "delta_g_kcal_per_mol": -28.9}
{"reaction": "CCCC(=O)CN + methylamine (CN) → CCCC(CN)=NC + water (O)", "delta_h_kcal_per_mol": 0.5, "delta_g_kcal_per_mol": 1.6}
{"reaction": "CCCC(=O)CN + chlorine (ClCl) → CCCC(=O)C(N)Cl + hydrogen chloride (Cl)", "delta_h_kcal_per_mol": -33.3, "delta_g_kcal_per_mol": -32.4}
{"reaction": "CCCC(=O)CN + methane (C) → butane (CCCC) + NCC=O", "delta_h_kcal_per_mol": 10.1, "delta_g_kcal_per_mol": 8.6}
{"reaction": "CCCC(=O)CN + methanol (CO) → CCCC(O)(CN)OC", "delta_h_kcal_per_mol": -10.9, "delta_g_kcal_per_mol": 3.0}
{"reaction": "CCCC(=O)CN + hydrogen cyanide (C#N) → CCCC(O)(C#N)CN", "delta_h_kcal_per_mol": -14.2, "delta_g_kcal_per_mol": -2.1}
{"reaction": "CCNC(=O)CS + water (O) → ethylamine (CCN) + O=C(O)CS", "delta_h_kcal_per_mol": 9.2, "delta_g_kcal_per_mol": 7.7}
{"reaction": "CCNC(=O)CS + methane (C) → CCNC=O + CCS", "delta_h_kcal_per_mol": 8.8, "delta_g_kcal_per_mol": 6.5}
{"reaction": "CCNC(=O)CS + chlorine (ClCl) → O=C(CS)NCCCl + hydrogen chloride (Cl)", "delta_h_kcal_per_mol": -29.2, "delta_g_kcal_per_mol": -28.3}
{"reaction": "CCNC(=O)CS + chlorine (ClCl) → CCNC(=O)C(S)Cl + hydrogen chloride (Cl)", "delta_h_kcal_per_mol": -25.4, "delta_g_kcal_per_mol": -24.7}
{"reaction": "CCBOC(F)(F)F + methane (C) → CBOC(F)(F)F + ethane (CC)", "delta_h_kcal_per_mol": 0.3, "delta_g_kcal_per_mol": -0.8}
{"reaction": "CCBOC(F)(F)F + chlorine (ClCl) → FC(F)(F)OBCCCl + hydrogen chloride (Cl)", "delta_h_kcal_per_mol": -28.5, "delta_g_kcal_per_mol": -28.0}
{"reaction": "CCBOC(F)(F)F + chlorine (ClCl) → CC(Cl)BOC(F)(F)F + hydrogen chloride (Cl)", "delta_h_kcal_per_mol": -28.0, "delta_g_kcal_per_mol": -27.2}
{"reaction": "NCc1cccnc1N + nitric acid (O[N+](=O)[O-]) → NCc1ccc([N+](=O)[O-])nc1N + water (O)", "delta_h_kcal_per_mol": -26.9, "delta_g_kcal_per_mol": -26.0}
{"reaction": "NCc1cccnc1N + chlorine (ClCl) → Nc1ncccc1C(N)Cl + hydrogen chloride (Cl)", "delta_h_kcal_per_mol": -32.8, "delta_g_kcal_per_mol": -32.2}
{"reaction": "NCc1cccnc1N + methane (C) → methylamine (CN) + Cc1cccnc1N", "delta_h_kcal_per_mol": 6.5, "delta_g_kcal_per_mol": 4.0}
{"reaction": "NCc1cccnc1N + chlorine (ClCl) → NCc1ccc(Cl)nc1N + hydrogen chloride (Cl)", "delta_h_kcal_per_mol": -31.3, "delta_g_kcal_per_mol": -30.9}
{"reaction": "NCc1cccnc1N + nitric acid (O[N+](=O)[O-]) → NCc1c([N+](=O)[O-])ccnc1N + water (O)", "delta_h_kcal_per_mol": -25.9, "delta_g_kcal_per_mol": -24.7}
{"reaction": "NCc1cccnc1N + chlorine (ClCl) → NCc1cc(Cl)cnc1N + hydrogen chloride (Cl)", "delta_h_kcal_per_mol": -28.5, "delta_g_kcal_per_mol": -28.1}
{"reaction": "COC(O)CC1CCC1 + methane (C) → methylcyclobutane (CC1CCC1) + COC(C)O", "delta_h_kcal_per_mol": 2.7, "delta_g_kcal_per_mol": 0.7}
{"reaction": "COC(O)CC1CCC1 + hydrogen ([H][H]) → CCC(C)CC(O)OC", "delta_h_kcal_per_mol": -34.2, "delta_g_kcal_per_mol": -26.7}
{"reaction": "COC(O)CC1CCC1 + chlorine (ClCl) → OC(CC1CCC1)OCCl + hydrogen chloride (Cl)", "delta_h_kcal_per_mol": -32.0, "delta_g_kcal_per_mol": -31.1}
{"reaction": "COC(O)CC1CCC1 + chlorine (ClCl) → COC(O)C(Cl)C1CCC1 + hydrogen chloride (Cl)", "delta_h_kcal_per_mol": -31.4, "delta_g_kcal_per_mol": -30.5}
{"reaction": "COC(O)CC1CCC1 + hydrogen ([H][H]) → CCCCCC(O)OC", "delta_h_kcal_per_mol": -33.8, "delta_g_kcal_per_mol": -26.9}
{"reaction": "COC(O)CC1CCC1 → COC(=O)CC1CCC1 + hydrogen ([H][H])", "delta_h_kcal_per_mol": 1.4, "delta_g_kcal_per_mol": -7.3}
{"reaction": "COC(O)CC1CCC1 → COC=CC1CCC1 + water (O)", "delta_h_kcal_per_mol": 14.8, "delta_g_kcal_per_mol": 3.7}
{"reaction": "COC(O)CC1CCC1 + methane (C) → ethylcyclobutane (CCC1CCC1) + COCO", "delta_h_kcal_per_mol": 8.3, "delta_g_kcal_per_mol": 6.2}
{"reaction": "COC(=O)OCC#N + water (O) → methanol (CO) + N#CCOC(=O)O", "delta_h_kcal_per_mol": 5.2, "delta_g_kcal_per_mol": 4.1}
{"reaction": "COC(=O)OCC#N + methane (C) → hydrogen cyanide (C#N) + CCOC(=O)OC", "delta_h_kcal_per_mol": 1.8, "delta_g_kcal_per_mol": 1.4}
{"reaction": "COC(=O)OCC#N + chlorine (ClCl) → COC(=O)OC(Cl)C#N + hydrogen chloride (Cl)", "delta_h_kcal_per_mol": -24.0, "delta_g_kcal_per_mol": -23.5}
{"reaction": "COC(=O)OCC#N + methane (C) → acetonitrile (CC#N) + dimethyl carbonate (COC(=O)OC)", "delta_h_kcal_per_mol": -3.2, "delta_g_kcal_per_mol": -3.9}
{"reaction": "COC(=O)OCC#N + water (O) → COC(=O)OCC(N)=O", "delta_h_kcal_per_mol": -22.9, "delta_g_kcal_per_mol": -11.8}
{"reaction": "COC(=O)OCC#N + water (O) → COC(=O)O + N#CCO", "delta_h_kcal_per_mol": 1.6, "delta_g_kcal_per_mol": 0.3}
{"reaction": "COC(=O)OCC#N + chlorine (ClCl) → N#CCOC(=O)OCCl + hydrogen chloride (Cl)", "delta_h_kcal_per_mol": -27.4, "delta_g_kcal_per_mol": -26.6}